A relaxed molecule, calculated positions (Å). Atoms in no particular order

18
C7H8O3
O -0.113 0.956 2.322
C -0.225 1.387 1.203
C 1.004 -1.469 0.682
O -1.709 2.209 -1.037
H 0.965 -2.536 0.899
H -0.181 2.469 0.999
C -0.400 -0.984 0.308
H 3.439 -0.832 -2.071
H -1.078 -1.188 1.134
C -1.722 0.902 -0.698
H 0.367 0.763 -0.715
C 1.975 -1.234 -0.386
H -2.560 2.394 -1.453
O -2.653 0.179 -0.921
H 1.339 -0.972 1.592
C -0.434 0.499 -0.015
H -0.761 -1.535 -0.558
C 2.745 -1.010 -1.286

Bonds of each atom but hydrogen, with their lengths:
O1: C2 1.204
C2: O1 1.204, H6 1.102, C16 1.522
C3: H5 1.090, C7 1.532, C12 1.462, H15 1.090
O4: C10 1.350, H13 0.965
C7: C3 1.532, H9 1.088, C16 1.518, H17 1.088
C10: O4 1.350, O14 1.200, C16 1.513
C12: C3 1.462, C18 1.205
O14: C10 1.200
C16: C2 1.522, C7 1.518, C10 1.513, H11 1.096
C18: H8 1.063, C12 1.205

Double bonds: O1=C2, C10=O14
Triple bond: C12#C18

SMILES: C#CCC[C@H](C=O)C(=O)O

Atoms in the order of the SMILES: C18, C12, C3, C7, C16, C2, O1, C10, O14, O4